Effects of one substituent (calculated, gas phase, 298.15 K, ±2 kJ/mol)

Bond dissociation enthalpy

substituent: molecule | product | bond dissociation enthalpy (kJ/mol)
- 4-chlorophenyl: NC(O)(CC(=O)O)c1ccc(Cl)cc1 | [NH2] + O=C(O)C[C](O)c1ccc(Cl)cc1 | 316
- nitro: NC(O)(CC(=O)O)[N+](=O)[O-] | [NH2] + O=C(O)C[C](O)[N+](=O)[O-] | 343
- dimethylphosphino: CP(C)C(N)(O)CC(=O)O | CP(C)[C](O)CC(=O)O + [NH2] | 351
- cyanomethyl: N#CCC(N)(O)CC(=O)O | N#CC[C](O)CC(=O)O + [NH2] | 369
- methyl: CC(N)(O)CC(=O)O | C[C](O)CC(=O)O + [NH2] | 370
- H: NC(O)CC(=O)O | [NH2] + O=C(O)C[CH]O | 371
- allyl: C=CCC(N)(O)CC(=O)O | C=CC[C](O)CC(=O)O + [NH2] | 373

- isopropyl: CC(C)c1cc2cccc(C(=O)O)c2[nH]1 | CC(C)c1cc2[c]ccc(C(=O)O)c2[nH]1 + [H] | 472
- dimethylamino: CN(C)c1cc2cccc(C(=O)O)c2[nH]1 | CN(C)c1cc2[c]ccc(C(=O)O)c2[nH]1 + [H] | 472
- hydroxymethyl: O=C(O)c1cccc2cc(CO)[nH]c12 | O=C(O)c1cc[c]c2cc(CO)[nH]c12 + [H] | 473
- mercapto: O=C(O)c1cccc2cc(S)[nH]c12 | O=C(O)c1cc[c]c2cc(S)[nH]c12 + [H] | 473
- acetyl: CC(=O)c1cc2cccc(C(=O)O)c2[nH]1 | CC(=O)c1cc2[c]ccc(C(=O)O)c2[nH]1 + [H] | 474
- fluoro: O=C(O)c1cccc2cc(F)[nH]c12 | O=C(O)c1cc[c]c2cc(F)[nH]c12 + [H] | 474
- chloro: O=C(O)c1cccc2cc(Cl)[nH]c12 | O=C(O)c1cc[c]c2cc(Cl)[nH]c12 + [H] | 474
- carboxy: O=C(O)c1cc2cccc(C(=O)O)c2[nH]1 | O=C(O)c1cc2[c]ccc(C(=O)O)c2[nH]1 + [H] | 474

Exchange of bromine for chlorine with Cl

substituent: molecule | product | reaction enthalpy (kJ/mol)
- propargyl: C#CCCCC(Br)c1cccs1 | C#CCCCC(Cl)c1cccs1 + Br | 10
- acetyl: CC(=O)CCC(Br)c1cccs1 | CC(=O)CCC(Cl)c1cccs1 + Br | 10
- H: CCC(Br)c1cccs1 | CCC(Cl)c1cccs1 + Br | 10
- methylthio: CSCCC(Br)c1cccs1 | CSCCC(Cl)c1cccs1 + Br | 10
- trimethylsilyl: C[Si](C)(C)CCC(Br)c1cccs1 | C[Si](C)(C)CCC(Cl)c1cccs1 + Br | 10
- 4-methoxyphenyl: COc1ccc(CCC(Br)c2cccs2)cc1 | COc1ccc(CCC(Cl)c2cccs2)cc1 + Br | 10
- vinyl: C=CCCC(Br)c1cccs1 | C=CCCC(Cl)c1cccs1 + Br | 11